**Calculated bonds broken and formed (gas phase, 298.15 K, bond dissociation enthalpies in kJ/mol, from a machine-learned potential, ±2 kJ/mol)**

O=C(C=CO)CC1CC1 + hydrogen, [H][H] → O=CC=CO + methylcyclopropane, CC1CC1; broken C-C in O=C(C=CO)CC1CC1 356, H-H in hydrogen, [H][H] 435; formed C-H in O=CC=CO 390, C-H in methylcyclopropane, CC1CC1 412; ΔH 791 - 802 = -11 kJ/mol

C[Si](C)(C)C(O)C=CCO + hydrogen peroxide, OO → water, O + C[Si](C)(C)C(O)(O)C=CCO; broken H-C in C[Si](C)(C)C(O)C=CCO 312, O-O in hydrogen peroxide, OO 210; formed H-O in water, O 496, C-O in C[Si](C)(C)C(O)(O)C=CCO 321; ΔH 522 - 817 = -295 kJ/mol